**Conformers (calculated, isolated molecules, atoms numbered as in the SMILES, hydrogens last, ±0.004 eV)**

CCC(=C=O)C[N+](=O)[O-]

| conformer | shape | relative energy (eV) |
| --- | --- | --- |
| 1 | C1-C2-C3-C4 -1°; C2-C3-C6-N7 74°; C3-C6-N7-O8 -88° | 0.000 |
| 2 | C1-C2-C3-C4 113°; C2-C3-C6-N7 80°; C3-C6-N7-O8 47° | 0.001 |
| 3 | C1-C2-C3-C4 123°; C2-C3-C6-N7 -69°; C3-C6-N7-O8 86° | 0.002 |

CCC(=C=O)Cc1ccc([N+](=O)[O-])cc1

| conformer | shape | relative energy (eV) |
| --- | --- | --- |
| 1 | C1-C2-C3-C4 0°; C2-C3-C6-C7 62°; C3-C6-C7-C8 54°; C9-C10-N11-O12 -180° | 0.000 |
| 2 | C1-C2-C3-C4 -119°; C2-C3-C6-C7 57°; C3-C6-C7-C8 -125°; C9-C10-N11-O12 0° | 0.001 |
| 3 | C1-C2-C3-C4 117°; C2-C3-C6-C7 -176°; C3-C6-C7-C8 -88°; C9-C10-N11-O12 179° | 0.033 |

CCC(=C=O)Cc1cccs1

| conformer | shape | relative energy (eV) |
| --- | --- | --- |
| 1 | C1-C2-C3-C4 -1°; C2-C3-C6-C7 -61°; C3-C6-C7-C8 128° | 0.000 |
| 2 | C1-C2-C3-C4 121°; C2-C3-C6-C7 -54°; C3-C6-C7-C8 121° | 0.000 |
| 3 | C1-C2-C3-C4 5°; C2-C3-C6-C7 64°; C3-C6-C7-C8 58° | 0.033 |
| 4 | C1-C2-C3-C4 97°; C2-C3-C6-C7 63°; C3-C6-C7-C8 -113° | 0.035 |